Bonds broken and formed, calculated (gas phase, 298.15 K, bond dissociation enthalpies in kJ/mol, ±1.8 kJ/mol):

O=NOCCBr + C (methane) → CCON=O + CBr (bromomethane): ΔH 10 kJ/mol
  broken: C-C in O=NOCCBr 364, C-H in C (methane) 438
  formed: C-C in CCON=O 371, C-H in CBr (bromomethane) 421